# Vibrations (computed, isolated molecules, harmonic)

## CC#CCOC(=O)Cc1ccc(C(F)(F)F)cc1, C13H11F3O2

Frequencies (harmonic, cm-1): 10, 13, 27, 33, 40, 46, 66, 109, 162, 169, 180, 235, 275, 309, 325, 339, 359, 397, 409, 411, 431, 509, 532, 584, 594, 604, 645, 670, 723, 755, 768, 794, 836, 847, 853, 890, 962, 976, 991, 1024, 1039, 1051, 1055, 1063, 1090, 1123, 1148, 1168, 1177, 1207, 1210, 1222, 1275, 1302, 1315, 1338, 1352, 1360, 1401, 1420, 1450, 1484, 1490, 1490, 1492, 1559, 1631, 1668, 1804, 2321, 3050, 3087, 3092, 3125, 3128, 3147, 3152, 3189, 3190, 3211, 3212
Zero-point energy: 134.6 kcal/mol
Entropy at 298.15 K (vibrations below 60 cm^-1 counted as 60): 568.8 J/(mol K)
Rotational constants (GHz): 0.695, 0.255, 0.217

## CC#CCOC(=O)Cc1ccc(OC)cc1, C13H14O3

Frequencies (harmonic, cm-1): 8, 13, 15, 48, 56, 71, 89, 138, 182, 197, 204, 239, 262, 296, 323, 354, 363, 404, 423, 430, 509, 520, 537, 623, 646, 708, 730, 782, 808, 826, 842, 876, 932, 949, 976, 978, 1018, 1031, 1035, 1056, 1060, 1083, 1125, 1158, 1183, 1187, 1198, 1213, 1228, 1267, 1280, 1300, 1331, 1336, 1354, 1411, 1420, 1456, 1480, 1482, 1491, 1493, 1502, 1507, 1518, 1555, 1631, 1664, 1793, 2329, 3022, 3052, 3068, 3079, 3090, 3112, 3127, 3128, 3142, 3159, 3179, 3182, 3206, 3220
Zero-point energy: 152.0 kcal/mol
Entropy at 298.15 K (vibrations below 60 cm^-1 counted as 60): 551.6 J/(mol K)
Rotational constants (GHz): 0.788, 0.233, 0.195